Calculated geometry and vibrations (gas phase, Å, at the energy minimum)

CO[C@@]1(C(C)(C)C)Cc2cnsc2N[C@@]1(C)Oc1ccncc1, C17H23N3O2S

46
CO[C@@]1(C(C)(C)C)Cc2cnsc2N[C@@]1(C)Oc1ccncc1 C17H23N3O2S
C 2.1909 -0.9933 -1.8035
O 0.8804 -1.3714 -1.4250
C 0.3525 -1.0336 -0.1437
C -0.4475 -2.3352 0.2738
C -1.1859 -2.9580 -0.9230
C -1.4677 -2.1539 1.4028
C 0.5610 -3.3972 0.7356
C 1.4713 -0.6695 0.8569
C 0.9249 0.0186 2.0680
C 1.4787 0.1400 3.3644
N 0.8075 0.8512 4.2496
S -0.5769 1.4187 3.5370
C -0.2585 0.7068 2.0118
N -1.0749 0.7151 0.9048
C -0.5121 0.2695 -0.3378
C -1.6249 0.1816 -1.3590
O 0.4977 1.2130 -0.8375
C 0.1276 2.5174 -0.9984
C 0.1472 3.4104 0.0679
C -0.1834 4.7384 -0.1807
N -0.5149 5.2173 -1.3819
C -0.5110 4.3463 -2.3950
C -0.2024 2.9988 -2.2608
H 2.3140 -1.3815 -2.8116
H 2.3244 0.0871 -1.8183
H 2.9486 -1.4497 -1.1640
H -1.6840 -3.8631 -0.5734
H -1.9498 -2.3123 -1.3432
H -0.4957 -3.2300 -1.7161
H -1.8701 -3.1373 1.6503
H -2.3002 -1.5177 1.1113
H -1.0215 -1.7442 2.3067
H 1.3823 -3.4992 0.0256
H 0.9665 -3.1793 1.7231
H 0.0533 -4.3595 0.7996
H 2.0412 -1.5527 1.1296
H 2.1578 0.0146 0.3625
H 2.4127 -0.3088 3.6767
H -1.7486 1.4606 0.8307
H -2.4449 -0.4207 -0.9809
H -1.2469 -0.2442 -2.2838
H -2.0066 1.1834 -1.5588
H 0.4379 3.0870 1.0574
H -0.1756 5.4544 0.6309
H -0.7676 4.7471 -3.3671
H -0.2067 2.3352 -3.1133

Harmonic vibrations (cm^-1): 26, 37, 53, 64, 73, 117, 124, 153, 162, 194, 220, 230, 232, 256, 273, 283, 286, 300, 307, 323, 326, 350, 362, 373, 394, 401, 403, 414, 433, 449, 482, 506, 518, 526, 541, 566, 582, 617, 627, 648, 673, 698, 724, 745, 770, 770, 820, 853, 870, 878, 880, 895, 909, 947, 953, 959, 963, 979, 982, 1005, 1010, 1030, 1041, 1058, 1073, 1076, 1096, 1104, 1128, 1156, 1176, 1205, 1225, 1231, 1232, 1243, 1250, 1255, 1260, 1265, 1279, 1294, 1304, 1335, 1350, 1394, 1397, 1404, 1412, 1433, 1441, 1463, 1475, 1481, 1486, 1494, 1497, 1505, 1508, 1511, 1517, 1523, 1527, 1529, 1532, 1537, 1611, 1618, 1632, 3026, 3032, 3041, 3053, 3054, 3086, 3104, 3107, 3112, 3114, 3130, 3132, 3135, 3137, 3139, 3167, 3174, 3175, 3176, 3186, 3202, 3208, 3593
Zero-point energy: 10.439 eV
Entropy at 298.15 K (vibrations below 60 cm^-1 counted as 60): 625.9 J/(mol K)
Rotational constants (GHz): 0.335, 0.229, 0.166

CO[C@@]1(C(C)(C)C)Cc2cnsc2N[C@]1(C)Oc1ccncc1, C17H23N3O2S

46
CO[C@@]1(C(C)(C)C)Cc2cnsc2N[C@]1(C)Oc1ccncc1 C17H23N3O2S
C -2.7914 1.1101 -1.3684
O -1.9346 -0.0171 -1.4022
C -0.5569 0.0667 -1.0460
C 0.1400 -0.9268 -2.0574
C 1.5762 -1.3102 -1.6917
C -0.6610 -2.2231 -2.2529
C 0.1775 -0.2507 -3.4377
C 0.0373 1.4812 -1.2211
C -0.3588 2.4251 -0.1299
C -0.2506 3.8365 -0.0799
N -0.7100 4.4445 0.9959
S -1.3210 3.3042 2.0328
C -0.9533 1.9745 1.0163
N -1.2430 0.6451 1.2352
C -0.4546 -0.3058 0.4791
C -0.9665 -1.6817 0.8552
O 0.9563 -0.1651 0.7826
C 1.3484 -0.4035 2.0725
C 1.8383 -1.6521 2.4388
C 2.2794 -1.8315 3.7434
N 2.2631 -0.8762 4.6769
C 1.8027 0.3189 4.3007
C 1.3400 0.6114 3.0220
H -2.3824 1.9587 -1.9175
H -3.7029 0.7867 -1.8653
H -3.0311 1.4184 -0.3521
H 2.0054 -1.8579 -2.5323
H 1.6196 -1.9530 -0.8156
H 2.2061 -0.4443 -1.4970
H -0.6963 -2.8451 -1.3646
H -0.1715 -2.8068 -3.0336
H -1.6795 -2.0149 -2.5684
H -0.8070 0.1227 -3.7188
H 0.4811 -0.9883 -4.1802
H 0.8945 0.5676 -3.4819
H -0.2765 1.8742 -2.1866
H 1.1230 1.3878 -1.2535
H 0.1805 4.4477 -0.8621
H -1.4066 0.3742 2.1923
H -0.2738 -2.4537 0.5396
H -1.0720 -1.7513 1.9388
H -1.9363 -1.8442 0.3936
H 1.8857 -2.4576 1.7209
H 2.6681 -2.7927 4.0541
H 1.8071 1.0904 5.0599
H 1.0071 1.6071 2.7660

Harmonic vibrations (cm^-1): 22, 54, 59, 70, 79, 112, 123, 145, 166, 200, 210, 224, 240, 263, 273, 279, 290, 300, 303, 332, 337, 347, 350, 370, 384, 397, 400, 414, 429, 441, 482, 516, 520, 531, 548, 575, 583, 606, 639, 650, 674, 708, 718, 764, 770, 800, 826, 847, 859, 870, 879, 906, 909, 948, 951, 953, 962, 981, 997, 1005, 1011, 1018, 1034, 1063, 1076, 1077, 1098, 1115, 1125, 1156, 1171, 1194, 1226, 1230, 1239, 1241, 1254, 1256, 1261, 1268, 1277, 1284, 1300, 1319, 1350, 1394, 1397, 1406, 1413, 1433, 1441, 1460, 1466, 1482, 1487, 1491, 1492, 1501, 1502, 1506, 1512, 1520, 1523, 1529, 1532, 1536, 1613, 1626, 1633, 3035, 3036, 3039, 3050, 3053, 3064, 3106, 3110, 3112, 3114, 3122, 3128, 3129, 3134, 3136, 3166, 3174, 3176, 3180, 3186, 3206, 3210, 3586
Zero-point energy: 10.439 eV
Entropy at 298.15 K (vibrations below 60 cm^-1 counted as 60): 624.8 J/(mol K)
Rotational constants (GHz): 0.308, 0.250, 0.164

c1ccc(COC2CCCCC2)cc1, C13H18O

32
c1ccc(COC2CCCCC2)cc1 C13H18O
C 2.8234 0.2223 -3.1845
C 1.6899 -0.4813 -3.5713
C 0.9610 -1.1995 -2.6270
C 1.3622 -1.2297 -1.2950
C 0.5913 -2.0228 -0.2674
O 0.4452 -1.3317 0.9558
C -0.4581 -0.2326 0.8782
C -1.8927 -0.6835 1.1115
C -2.8442 0.5101 1.1061
C -2.4251 1.5448 2.1451
C -0.9812 1.9834 1.9246
C -0.0335 0.7875 1.9161
C 2.5014 -0.5205 -0.9138
C 3.2266 0.2024 -1.8516
H 3.3878 0.7859 -3.9138
H 1.3665 -0.4645 -4.6027
H 0.0702 -1.7364 -2.9289
H 1.1275 -2.9394 -0.0217
H -0.3816 -2.3098 -0.6806
H -0.3803 0.2278 -0.1158
H -2.1883 -1.4127 0.3549
H -1.9318 -1.1874 2.0810
H -2.8376 0.9737 0.1148
H -3.8656 0.1752 1.2910
H -2.5203 1.1085 3.1439
H -3.0915 2.4076 2.1093
H -0.6773 2.6947 2.6934
H -0.9090 2.5052 0.9654
H -0.0336 0.3001 2.8951
H 0.9898 1.1021 1.7084
H 2.8022 -0.5306 0.1251
H 4.1064 0.7511 -1.5459

Harmonic vibrations (cm^-1): 22, 27, 40, 116, 162, 197, 228, 295, 328, 353, 405, 410, 427, 455, 472, 500, 542, 622, 628, 710, 750, 799, 809, 821, 860, 863, 904, 909, 924, 942, 963, 990, 1006, 1018, 1028, 1046, 1048, 1063, 1070, 1093, 1105, 1128, 1131, 1172, 1185, 1195, 1218, 1233, 1274, 1289, 1292, 1296, 1330, 1339, 1353, 1357, 1372, 1384, 1387, 1396, 1402, 1420, 1486, 1488, 1492, 1494, 1498, 1502, 1513, 1532, 1634, 1654, 2984, 3010, 3018, 3020, 3024, 3029, 3033, 3076, 3076, 3079, 3082, 3084, 3089, 3166, 3180, 3189, 3197, 3207
Zero-point energy: 7.745 eV
Entropy at 298.15 K (vibrations below 60 cm^-1 counted as 60): 462.4 J/(mol K)
Rotational constants (GHz): 1.358, 0.357, 0.344

C[Si](C)(C)[C@H]1C=C[C@H](C(N)=O)C=C1, C10H17NOSi

30
C[Si](C)(C)[C@H]1C=C[C@H](C(N)=O)C=C1 C10H17NOSi
C 1.6947 2.1318 -1.9234
Si 1.6263 0.5682 -0.9043
C 2.8151 -0.6944 -1.6000
C 2.0324 0.9293 0.8784
C -0.1407 -0.1404 -0.9944
C -0.2106 -1.4148 -0.2191
C -0.8213 -1.5276 0.9640
C -1.5652 -0.3998 1.6227
C -2.9593 -0.7992 2.1108
N -3.5895 -1.7345 1.3546
O -3.4678 -0.2883 3.0894
C -1.7265 0.7794 0.6970
C -1.1125 0.8744 -0.4842
H 2.7057 2.5426 -1.9254
H 1.0276 2.8973 -1.5258
H 1.4127 1.9430 -2.9605
H 2.5564 -0.9636 -2.6254
H 3.8324 -0.2997 -1.6079
H 2.8202 -1.6070 -1.0027
H 3.0416 1.3337 0.9710
H 1.3374 1.6575 1.2982
H 1.9763 0.0230 1.4828
H -0.3232 -0.3372 -2.0573
H 0.3048 -2.2761 -0.6285
H -0.7929 -2.4733 1.4916
H -1.0477 -0.0790 2.5316
H -4.5554 -1.9247 1.5483
H -3.1909 -2.0351 0.4845
H -2.3916 1.5651 1.0322
H -1.2884 1.7495 -1.0984

Harmonic vibrations (cm^-1): 26, 33, 46, 96, 103, 135, 154, 155, 172, 178, 211, 214, 229, 284, 287, 310, 388, 430, 442, 544, 576, 587, 591, 634, 668, 679, 700, 703, 736, 740, 762, 776, 810, 864, 865, 876, 903, 920, 934, 992, 995, 1009, 1018, 1097, 1108, 1121, 1184, 1218, 1272, 1287, 1288, 1295, 1328, 1340, 1370, 1397, 1439, 1456, 1461, 1462, 1468, 1472, 1479, 1620, 1666, 1715, 1767, 3006, 3026, 3027, 3027, 3028, 3107, 3109, 3111, 3112, 3114, 3116, 3150, 3157, 3172, 3180, 3596, 3734
Zero-point energy: 6.810 eV
Entropy at 298.15 K (vibrations below 60 cm^-1 counted as 60): 528.5 J/(mol K)
Rotational constants (GHz): 1.600, 0.364, 0.349

C#CCSC, C4H6S

11
C#CCSC C4H6S
C 0.8676 1.8318 1.1503
C 0.7212 0.6412 1.0342
C 0.5287 -0.7913 0.8553
S -1.0982 -1.2153 0.1776
C -0.9822 -0.3382 -1.3878
H 0.9984 2.8785 1.2681
H 0.5911 -1.3049 1.8135
H 1.3056 -1.1971 0.2075
H -0.1674 -0.7314 -1.9925
H -1.9223 -0.4998 -1.9090
H -0.8425 0.7266 -1.2172

Harmonic vibrations (cm^-1): 90, 157, 187, 267, 324, 469, 646, 652, 712, 761, 862, 959, 982, 1012, 1212, 1268, 1358, 1461, 1475, 1493, 2174, 3044, 3057, 3112, 3134, 3150, 3464
Zero-point energy: 2.324 eV
Entropy at 298.15 K (vibrations below 60 cm^-1 counted as 60): 333.6 J/(mol K)
Rotational constants (GHz): 7.670, 2.591, 2.145

C=C[C@@H](S)O/C=C\C1CCC1, C9H14OS

25
C=C[C@@H](S)O/C=C\C1CCC1 C9H14OS
C -1.0661 -1.1864 3.3536
C -2.2195 -1.0409 2.7075
C -2.3277 -0.7709 1.2420
S -3.1599 0.8493 1.0541
O -1.0531 -0.7996 0.6563
C -1.0638 -0.8675 -0.7101
C -0.0868 -0.3466 -1.4504
C 1.0752 0.4122 -0.9258
C 1.4655 1.7439 -1.6156
C 2.9468 1.3807 -1.3789
C 2.5068 -0.0923 -1.2458
H -1.0546 -1.3744 4.4167
H -0.1226 -1.1232 2.8333
H -3.1648 -1.0979 3.2313
H -2.9702 -1.5167 0.7658
H -3.4145 0.7241 -0.2541
H -1.8981 -1.4127 -1.1403
H -0.1465 -0.5102 -2.5200
H 0.9695 0.5671 0.1471
H 1.0776 2.6657 -1.1880
H 1.2193 1.7089 -2.6776
H 3.2998 1.7728 -0.4263
H 3.6651 1.6312 -2.1555
H 2.9972 -0.7209 -0.5060
H 2.5254 -0.5958 -2.2130

Harmonic vibrations (cm^-1): 16, 34, 53, 88, 101, 152, 208, 233, 247, 254, 353, 379, 404, 540, 563, 585, 613, 699, 765, 777, 796, 802, 878, 914, 936, 941, 952, 957, 974, 1001, 1014, 1030, 1041, 1093, 1112, 1155, 1194, 1203, 1242, 1253, 1256, 1263, 1266, 1286, 1288, 1320, 1345, 1372, 1447, 1454, 1483, 1491, 1517, 1694, 1718, 2697, 3029, 3053, 3056, 3068, 3087, 3116, 3119, 3134, 3138, 3164, 3170, 3185, 3261
Zero-point energy: 5.705 eV
Entropy at 298.15 K (vibrations below 60 cm^-1 counted as 60): 466.0 J/(mol K)
Rotational constants (GHz): 1.644, 0.442, 0.404